**Enthalpies of homolysis (calculated, gas phase, 298.15 K, ±0.5 kcal/mol)**

SCCCc1ccccc1:

bond: radicals formed | enthalpy of homolysis (kcal/mol)
- C-H: SCCCc1cc[c]cc1 + hydrogen atom ([H]) | 112.9
- C-H: SCCCc1c[c]ccc1 + hydrogen atom ([H]) | 112.4
- C-H: SCCCc1[c]cccc1 + hydrogen atom ([H]) | 112.3
- C-C: [CH2]CCS + phenyl radical ([c]1ccccc1) | 103.3
- C-H: SC[CH]Cc1ccccc1 + hydrogen atom ([H]) | 98.3
- C-H: S[CH]CCc1ccccc1 + hydrogen atom ([H]) | 94.1
- C-H: SCC[CH]c1ccccc1 + hydrogen atom ([H]) | 88.6
- S-H: [S]CCCc1ccccc1 + hydrogen atom ([H]) | 86.8
- C-C: [CH2]S + [CH2]Cc1ccccc1 | 84.5
- C-C: [CH2]CS + benzyl radical ([CH2]c1ccccc1) | 77.2
- C-S: sulfanyl radical ([SH]) + [CH2]CCc1ccccc1 | 75.5

C#Cc1cc(N)ccc1SC:

- C-C: [C]#C + CSc1[c]cc(N)cc1 | 139.9
- C-H: [C]#Cc1cc(N)ccc1SC + hydrogen atom ([H]) | 128.8
- C-H: C#Cc1[c]c(N)ccc1SC + hydrogen atom ([H]) | 114.1
- C-H: C#Cc1cc(N)c[c]c1SC + hydrogen atom ([H]) | 113.3
- C-H: C#Cc1cc(N)[c]cc1SC + hydrogen atom ([H]) | 113.3
- C-N: C#Cc1c[c]ccc1SC + amino radical ([NH2]) | 104.9
- C-H: C#Cc1cc(N)ccc1S[CH2] + hydrogen atom ([H]) | 94.9
- N-H: C#Cc1cc([NH])ccc1SC + hydrogen atom ([H]) | 91.3
- C-S: C#Cc1[c]ccc(N)c1 + C[S] | 87.7
- C-S: C#Cc1cc(N)ccc1[S] + methyl radical ([CH3]) | 64.4

CC(=O)Oc1nc2ccc(C=O)cc2[nH]1:

- C-H: CC(=O)Oc1nc2[c]cc(C=O)cc2[nH]1 + hydrogen atom ([H]) | 115.1
- C-H: CC(=O)Oc1nc2ccc(C=O)[c]c2[nH]1 + hydrogen atom ([H]) | 114.9
- C-H: CC(=O)Oc1nc2c[c]c(C=O)cc2[nH]1 + hydrogen atom ([H]) | 113.8
- C-O: CC([O])=O + O=Cc1ccc2n[c][nH]c2c1 | 106.7
- N-H: CC(=O)OC1=Nc2ccc(C=O)cc2[N]1 + hydrogen atom ([H]) | 101.0
- C-C: CC(=O)Oc1nc2cc[c]cc2[nH]1 + formyl radical ([CH]=O) | 100.9
- C-H: [CH2]C(=O)Oc1nc2ccc(C=O)cc2[nH]1 + hydrogen atom ([H]) | 98.5
- C-C: methyl radical ([CH3]) + O=[C]Oc1nc2ccc(C=O)cc2[nH]1 | 96.5
- C-H: CC(=O)Oc1nc2ccc([C]=O)cc2[nH]1 + hydrogen atom ([H]) | 91.1
- C-O: acetyl radical (C[C]=O) + [O]c1nc2ccc(C=O)cc2[nH]1 | 68.8

O=CCOC(=O)c1ccccc1:

- C-H: O=CCOC(=O)c1[c]cccc1 + hydrogen atom ([H]) | 113.7
- C-H: O=CCOC(=O)c1c[c]ccc1 + hydrogen atom ([H]) | 113.1
- C-H: O=CCOC(=O)c1cc[c]cc1 + hydrogen atom ([H]) | 112.9
- C-C: O=[C]OCC=O + phenyl radical ([c]1ccccc1) | 109.3
- C-O: [O]CC=O + O=[C]c1ccccc1 | 100.1
- C-H: O=[C]COC(=O)c1ccccc1 + hydrogen atom ([H]) | 89.5
- C-H: O=C[CH]OC(=O)c1ccccc1 + hydrogen atom ([H]) | 88.0
- C-C: formyl radical ([CH]=O) + [CH2]OC(=O)c1ccccc1 | 80.5
- C-O: [CH2]C=O + [O]C(=O)c1ccccc1 | 79.8

COc1ccc(C=C(NC(C)=O)C2CC2)cc1:

- C-C: COc1cc[c]cc1 + [CH]=C(NC(C)=O)C1CC1 | 117.4
- C-H: COc1[c]cc(C=C(NC(C)=O)C2CC2)cc1 + hydrogen atom ([H]) | 112.3
- C-H: COc1c[c]c(C=C(NC(C)=O)C2CC2)cc1 + hydrogen atom ([H]) | 111.2
- C-H: COc1ccc(C=C(NC(C)=O)C2[CH]C2)cc1 + hydrogen atom ([H]) | 109.2
- C-C: COc1ccc(C=[C]NC(C)=O)cc1 + [CH]1CC1 | 106.1
- C-N: COc1ccc(C=[C]C2CC2)cc1 + CC([NH])=O | 104.5
- C-H: COc1ccc([C]=C(NC(C)=O)C2CC2)cc1 + hydrogen atom ([H]) | 103.7
- C-O: methoxy radical (C[O]) + CC(=O)NC(=Cc1cc[c]cc1)C1CC1 | 101.8
- C-H: [CH2]C(=O)NC(=Cc1ccc(OC)cc1)C1CC1 + hydrogen atom ([H]) | 97.8
- C-H: [CH2]Oc1ccc(C=C(NC(C)=O)C2CC2)cc1 + hydrogen atom ([H]) | 97.4
- C-H: COc1ccc(C=C(NC(C)=O)[C]2CC2)cc1 + hydrogen atom ([H]) | 94.1
- C-C: COc1ccc(C=C(N[C]=O)C2CC2)cc1 + methyl radical ([CH3]) | 87.2
- N-H: COc1ccc(C=C([N]C(C)=O)C2CC2)cc1 + hydrogen atom ([H]) | 86.6
- C-N: COc1ccc(C=C([NH])C2CC2)cc1 + acetyl radical (C[C]=O) | 73.1
- C-O: methyl radical ([CH3]) + CC(=O)NC(=Cc1ccc([O])cc1)C1CC1 | 60.5

CN(C)CNS(=O)(=O)CCO:

- O-H: CN(C)CNS(=O)(=O)CC[O] + hydrogen atom ([H]) | 110.1
- N-H: CN(C)C[N]S(=O)(=O)CCO + hydrogen atom ([H]) | 103.5
- C-H: CN(C)CNS(=O)(=O)[CH]CO + hydrogen atom ([H]) | 100.3
- C-O: [CH2]CS(=O)(=O)NCN(C)C + hydroxyl radical ([OH]) | 97.0
- C-H: [CH2]N(C)CNS(=O)(=O)CCO + hydrogen atom ([H]) | 95.8
- C-H: CN(C)CNS(=O)(=O)C[CH]O + hydrogen atom ([H]) | 93.8
- C-H: CN(C)[CH]NS(=O)(=O)CCO + hydrogen atom ([H]) | 93.4
- C-C: [CH2]S(=O)(=O)NCN(C)C + [CH2]O | 93.2
- C-N: [CH2]N(C)C + [NH]S(=O)(=O)CCO | 85.8
- C-N: methyl radical ([CH3]) + C[N]CNS(=O)(=O)CCO | 83.4
- C-N: C[N]C + [CH2]NS(=O)(=O)CCO | 80.6
- C-S: CN(C)CN[S](=O)=O + [CH2]CO | 78.6
- N-S: CN(C)C[NH] + O=[S](=O)CCO | 78.0

c1ccc(Cc2cc(C3CC3)on2)cc1:

- C-H: [c]1c(Cc2ccccc2)noc1C1CC1 + hydrogen atom ([H]) | 121.4
- C-C: [c]1cc(Cc2ccccc2)no1 + [CH]1CC1 | 121.3
- C-H: [c]1ccc(Cc2cc(C3CC3)on2)cc1 + hydrogen atom ([H]) | 112.9
- C-H: [c]1ccccc1Cc1cc(C2CC2)on1 + hydrogen atom ([H]) | 112.6
- C-H: [c]1cccc(Cc2cc(C3CC3)on2)c1 + hydrogen atom ([H]) | 112.6
- C-H: [CH]1CC1c1cc(Cc2ccccc2)no1 + hydrogen atom ([H]) | 109.0
- C-H: c1ccc(Cc2cc([C]3CC3)on2)cc1 + hydrogen atom ([H]) | 99.3
- C-C: benzyl radical ([CH2]c1ccccc1) + [c]1cc(C2CC2)on1 | 96.8
- C-C: phenyl radical ([c]1ccccc1) + [CH2]c1cc(C2CC2)on1 | 94.1
- C-H: [CH](c1ccccc1)c1cc(C2CC2)on1 + hydrogen atom ([H]) | 84.0

C1COC(C2CC2)=N1:

- C-C: [C]1=NCCO1 + [CH]1CC1 | 118.5
- C-H: [CH]1CC1C1=NCCO1 + hydrogen atom ([H]) | 109.1
- C-H: C1COC([C]2CC2)=N1 + hydrogen atom ([H]) | 104.4
- C-H: [CH]1CN=C(C2CC2)O1 + hydrogen atom ([H]) | 95.2
- C-H: [CH]1COC(C2CC2)=N1 + hydrogen atom ([H]) | 87.5